Calculated isomers of C11H16 (gas phase, 298.15 K, machine-learned potential, ±0.5 kcal/mol):

isomer	relative enthalpy (kcal/mol)
C#C[C@@H]1CC[C@@H](C(=C)C)CC1	0.0
C=CC[C@H]1CC[C@H](C#CC)C1	4.8